Tautomers (calculated, gas phase, 298.15 K, ±3 kJ/mol)

tautomer A: tautomer B; ΔH (A to B) (kJ/mol); ΔG (A to B) (kJ/mol); B at equilibrium (%)
O=C(Cc1ccc(C(F)(F)F)cc1)OP(=O)(O)O: O=P(O)(O)OC(O)=Cc1ccc(C(F)(F)F)cc1; 71; 70; <1
O=C(Cc1ccncc1)OP(=O)(O)O: O=P(O)(O)OC(O)=Cc1ccncc1; 72; 69; <1
O=C(Cc1ccncc1)OP(=O)(O)O: O=C(C=C1C=CNC=C1)OP(=O)(O)O; 29; 30; <1